Isomers (computed, isolated molecules, 298.15 K)

**C13H15F3N2O4 (±0.014 eV)**

isomer: enthalpy above the lowest of these (eV)
- CO[C@H]1[C@H](/C=C/c2cnco2)C[C@@]1(OC(F)(F)F)/C(C)=N/O: 0.000
- CO[C@H]1[C@H](/C=C\c2cnco2)C[C@]1(OC(F)(F)F)/C(C)=N/O: 0.265
- CO[C@H]1[C@H](/C=C/c2cnco2)C[C@]1(OC(F)(F)F)/C(C)=N\O: 0.305
- CO[C@H]1[C@H](/C=C/c2cnco2)C[C@@]1(OC(F)(F)F)/C(C)=N\O: 0.327

**C6H11N (±0.014 eV)**

- NCC1=CCCC1: 0.000
- CN(C)C1=CCC1: 1.219
- CN(C)[C@H]1C=CC1: 1.550

**C15H21N3O (±0.013 eV)**

- c1ncc2c(n1)C[C@H]2OCN1CC[C@H]2CCCC[C@@H]21: 0.000
- c1ncc2c(n1)C[C@H]2OCN1CC[C@@H]2CCCC[C@H]21: 0.023
- c1ncc2c(n1)C[C@H]2OCN1CC[C@H]2CCCC[C@H]21: 0.046
- c1ncc2c(n1)C[C@H]2OCN1CC[C@@H]2CCCC[C@@H]21: 0.078

**C10H12OS (±0.02 eV)**

- CSCC(=O)c1cccc(C)c1: 0.000
- CS[C@H]1C[C@H]1/C=C/c1ccco1: 2.015

**C8H14N2O3 (±0.01 eV)**

- CC(=O)N1C[C@H](O)CC[C@H]1C(N)=O: 0.000
- CC(=O)N1C[C@H](O)CC[C@@H]1C(N)=O: 0.009

**C10H11N (±0.009 eV)**

- N/C=C/C=C/c1ccccc1: 0.000
- N/C=C\C=C\c1ccccc1: 0.018
- N/C=C/C=C\c1ccccc1: 0.087
- N/C=C\C=C/c1ccccc1: 0.101

**C13H21N5O5 (±0.014 eV)**

- CCO[C@H]1[C@H](NOC(=O)OC)[C@H](NC)c2ncnnc2[C@@H]1CO: 0.000
- CCO[C@H]1[C@H](NOC(=O)OC)[C@@H](NC)c2ncnnc2[C@@H]1CO: 0.086
- CCO[C@H]1[C@@H](NOC(=O)OC)[C@H](NC)c2ncnnc2[C@@H]1CO: 0.092
- CCO[C@H]1[C@H](NOC(=O)OC)[C@H](NC)c2ncnnc2[C@H]1CO: 0.106

**C19H22N2O2 (±0.04 eV)**

- O=C(Nc1ccc2ccccc2c1)[C@]12CNCC[C@@H]1CCCO2: 0.000
- C#C[C@]1(CNc2cc(C#N)cc(O)c2O)CC[C@H]2CCCC[C@@H]21: 2.133
- CCO[C@H]1CCc2cc(/C=C/c3cnnc(CCO)c3)ccc21: 2.219